## Effects of one substituent (computed, isolated molecules, 298.15 K, machine-learned potential, ±0.02 eV)

### Bond dissociation enthalpy

substituent: molecule; product; bond dissociation enthalpy (eV)
bromo: C#Cc1cccc(C(=O)NCBr)c1; C#Cc1[c]c(C(=O)NCBr)ccc1 + [H]; 4.849
dimethylamino: C#Cc1cccc(C(=O)NCN(C)C)c1; C#Cc1[c]c(C(=O)NCN(C)C)ccc1 + [H]; 4.849
methoxy: C#Cc1cccc(C(=O)NCOC)c1; C#Cc1[c]c(C(=O)NCOC)ccc1 + [H]; 4.851
ethyl: C#Cc1cccc(C(=O)NCCC)c1; C#Cc1[c]c(C(=O)NCCC)ccc1 + [H]; 4.851
methylthio: C#Cc1cccc(C(=O)NCSC)c1; C#Cc1[c]c(C(=O)NCSC)ccc1 + [H]; 4.852
H: C#Cc1cccc(C(=O)NC)c1; C#Cc1[c]c(C(=O)NC)ccc1 + [H]; 4.852
amino: C#Cc1cccc(C(=O)NCN)c1; C#Cc1[c]c(C(=O)NCN)ccc1 + [H]; 4.856
phenyl: C#Cc1cccc(C(=O)NCc2ccccc2)c1; C#Cc1[c]c(C(=O)NCc2ccccc2)ccc1 + [H]; 4.856
vinyl: C#Cc1cccc(C(=O)NCC=C)c1; C#Cc1[c]c(C(=O)NCC=C)ccc1 + [H]; 4.857
trifluoromethyl: C#Cc1cccc(C(=O)NCC(F)(F)F)c1; C#Cc1[c]c(C(=O)NCC(F)(F)F)ccc1 + [H]; 4.857
cyano: C#Cc1cccc(C(=O)NCC#N)c1; C#Cc1[c]c(C(=O)NCC#N)ccc1 + [H]; 4.860
ethynyl: C#CCNC(=O)c1cccc(C#C)c1; C#CCNC(=O)c1[c]c(C#C)ccc1 + [H]; 4.865
mercapto: C#Cc1cccc(C(=O)NCS)c1; C#Cc1[c]c(C(=O)NCS)ccc1 + [H]; 4.869
acetoxy: C#Cc1cccc(C(=O)NCOC(C)=O)c1; C#Cc1[c]c(C(=O)NCOC(C)=O)ccc1 + [H]; 4.870
nitro: C#Cc1cccc(C(=O)NC[N+](=O)[O-])c1; C#Cc1[c]c(C(=O)NC[N+](=O)[O-])ccc1 + [H]; 4.872
formyl: C#Cc1cccc(C(=O)NCC=O)c1; C#Cc1[c]c(C(=O)NCC=O)ccc1 + [H]; 4.873
carboxy: C#Cc1cccc(C(=O)NCC(=O)O)c1; C#Cc1[c]c(C(=O)NCC(=O)O)ccc1 + [H]; 4.875
hydroxy: C#Cc1cccc(C(=O)NCO)c1; C#Cc1[c]c(C(=O)NCO)ccc1 + [H]; 4.876
acetyl: C#Cc1cccc(C(=O)NCC(C)=O)c1; C#Cc1[c]c(C(=O)NCC(C)=O)ccc1 + [H]; 4.877
acetamido: C#Cc1cccc(C(=O)NCNC(C)=O)c1; C#Cc1[c]c(C(=O)NCNC(C)=O)ccc1 + [H]; 5.036

### Deprotonation enthalpy

substituent: molecule; product; deprotonation enthalpy (eV)
cyano: CC(=O)NCC(C#N)C(=O)O; CC(=O)NCC(C#N)C(=O)[O-]; 13.884
4-cyanophenyl: CC(=O)NCC(C(=O)O)c1ccc(C#N)cc1; CC(=O)NCC(C(=O)[O-])c1ccc(C#N)cc1; 14.028
difluoromethyl: CC(=O)NCC(C(=O)O)C(F)F; CC(=O)NCC(C(=O)[O-])C(F)F; 14.075
4-fluorophenyl: CC(=O)NCC(C(=O)O)c1ccc(F)cc1; CC(=O)NCC(C(=O)[O-])c1ccc(F)cc1; 14.203
methyl: CC(=O)NCC(C)C(=O)O; CC(=O)NCC(C)C(=O)[O-]; 14.434
H: CC(=O)NCCC(=O)O; CC(=O)NCCC(=O)[O-]; 14.472

nitro: O=CCS(=O)(=O)NC[N+](=O)[O-]; O=CCS(=O)(=O)N[CH-][N+](=O)[O-]; 14.393
formyl: O=CCNS(=O)(=O)CC=O; O=C[CH-]NS(=O)(=O)CC=O; 14.481
acetyl: CC(=O)CNS(=O)(=O)CC=O; CC(=O)[CH-]NS(=O)(=O)CC=O; 14.626
carboxy: O=CCS(=O)(=O)NCC(=O)O; O=CCS(=O)(=O)N[CH-]C(=O)O; 14.788
methoxycarbonyl: COC(=O)CNS(=O)(=O)CC=O; COC(=O)[CH-]NS(=O)(=O)CC=O; 14.905
methylsulfonyl: CS(=O)(=O)CNS(=O)(=O)CC=O; CS(=O)(=O)[CH-]NS(=O)(=O)CC=O; 15.050
cyano: N#CCNS(=O)(=O)CC=O; N#C[CH-]NS(=O)(=O)CC=O; 15.075
carbamoyl: NC(=O)CNS(=O)(=O)CC=O; NC(=O)[CH-]NS(=O)(=O)CC=O; 15.108